# Electron affinities of radicals (computed, gas phase, 298.15 K, ±0.02 eV)

radical: anion; electron affinity (eV)
O=C1[C](S)CCC1CCO: O=C1[C-](S)CCC1CCO; 2.160
O=C1[C](CCO)CCC1S: O=C1[C-](CCO)CCC1S; 2.448
O=C1C([S])CCC1CCO: O=C1C([S-])CCC1CCO; 2.854